Computed bond lengths and angles (isolated molecules, atoms numbered as in the SMILES, hydrogens last)

**CP(C)[C@@H]1CC[C@@H]2NCC[C@H](/C=N/O)[C@@H]2C1**

bond	length (Å)
C1-P2	1.839
P2-C3	1.839
P2-C4	1.851
C4-C5	1.529
C5-C6	1.526
C6-C7	1.522
C7-N8	1.459
N8-C9	1.458
C9-C10	1.520
C10-C11	1.525
C11-C12	1.494
C12=N13	1.272
N13-O14	1.407
C11-C15	1.541
C15-C16	1.529
C16-C4	1.530
C15-C7	1.531
C1-H17	1.090
C1-H18	1.089
C1-H19	1.092
C3-H20	1.089
C3-H21	1.092
C3-H22	1.090
C4-H23	1.099
C5-H24	1.092
C5-H25	1.091
C6-H26	1.094
C6-H27	1.094
C7-H28	1.104
N8-H29	1.012
C9-H30	1.102
C9-H31	1.089
C10-H32	1.089
C10-H33	1.090
C11-H34	1.098
C12-H35	1.090
O14-H36	0.959
C15-H37	1.097
C16-H38	1.092
C16-H39	1.092

angle	value (degrees)
C1-P2-C3	98.0
C1-P2-C4	99.8
C3-P2-C4	99.8
P2-C4-C5	110.7
P2-C4-C16	110.3
C5-C4-C16	109.9
C4-C5-C6	111.0
C5-C6-C7	112.5
C6-C7-N8	110.2
C6-C7-C15	110.9
N8-C7-C15	109.0
C7-N8-C9	111.8
N8-C9-C10	109.6
C9-C10-C11	109.7

**CC(=O)CN(C)c1ccc(Cc2nnsc2C(C)=O)cc1**

bond	length (Å)
C1-C2	1.503
C2=O3	1.210
C2-C4	1.528
C4-N5	1.442
N5-C6	1.447
N5-C7	1.390
C7:C8	1.403
C8:C9	1.390
C9:C10	1.391
C10-C11	1.512
C11-C12	1.497
C12:N13	1.366
N13:N14	1.291
N14:S15	1.669
S15:C16	1.698
C16-C17	1.484
C17-C18	1.505
C17=O19	1.213
C10:C20	1.394
C20:C21	1.387
C21:C7	1.406
C16:C12	1.383
C1-H22	1.091
C1-H23	1.090
C1-H24	1.085
C4-H25	1.094
C4-H26	1.091
C6-H27	1.096
C6-H28	1.090
C6-H29	1.086
C8-H30	1.079
C9-H31	1.082
C11-H32	1.086
C11-H33	1.090
C18-H34	1.091
C18-H35	1.090
C18-H36	1.085
C20-H37	1.083
C21-H38	1.080

angle	value (degrees)
C1-C2-O3	122.9
C1-C2-C4	117.6
O3-C2-C4	119.5
C2-C4-N5	114.7
C4-N5-C6	118.1
C4-N5-C7	118.2
C6-N5-C7	118.5
N5-C7-C8	121.3
N5-C7-C21	121.0
C8-C7-C21	117.7
C7-C8-C9	120.8
C8-C9-C10	121.4
C9-C10-C11	121.5
C9-C10-C20	117.9

**O/N=C(\O)n1ncnn1**

bond	length (Å)
O1-N2	1.409
N2=C3	1.273
C3-O4	1.326
C3-N5	1.405
N5:N6	1.330
N6:C7	1.320
C7:N8	1.355
N8:N9	1.301
N9:N5	1.333
O1-H10	0.959
O4-H11	0.968
C7-H12	1.074

angle	value (degrees)
O1-N2-C3	107.3
N2-C3-O4	128.1
N2-C3-N5	118.2
O4-C3-N5	113.7
C3-N5-N6	122.7
C3-N5-N9	123.1
N6-N5-N9	114.3
N5-N6-C7	100.8
N6-C7-N8	113.0
C7-N8-N9	106.3
N8-N9-N5	105.6

**O=C(CF)C[C@@H](O)C1CC1**

bond	length (Å)
O1=C2	1.214
C2-C3	1.515
C3-F4	1.380
C2-C5	1.502
C5-C6	1.522
C6-O7	1.418
C6-C8	1.497
C8-C9	1.497
C9-C10	1.505
C10-C8	1.502
C3-H11	1.089
C3-H12	1.089
C5-H13	1.094
C5-H14	1.093
C6-H15	1.097
O7-H16	0.962
C8-H17	1.082
C9-H18	1.079
C9-H19	1.080
C10-H20	1.081
C10-H21	1.079

angle	value (degrees)
O1-C2-C3	117.9
O1-C2-C5	123.7
C3-C2-C5	118.4
C2-C3-F4	111.9
C2-C5-C6	112.8
C5-C6-O7	110.9
C5-C6-C8	111.0
O7-C6-C8	108.1
C6-C8-C9	118.9
C6-C8-C10	118.5
C9-C8-C10	60.2
C8-C9-C10	60.1
C9-C10-C8	59.7

**C1CS[C@@H]2C[C@@H]3CCS[C@H]3N[C@@H]2C1**

bond	length (Å)
C1-C2	1.519
C2-S3	1.806
S3-C4	1.813
C4-C5	1.532
C5-C6	1.521
C6-C7	1.516
C7-C8	1.534
C8-S9	1.834
S9-C10	1.819
C10-N11	1.448
N11-C12	1.475
C12-C13	1.528
C13-C1	1.524
C12-C4	1.544
C10-C6	1.521
C1-H14	1.092
C1-H15	1.092
C2-H16	1.089
C2-H17	1.092
C4-H18	1.094
C5-H19	1.091
C5-H20	1.094
C6-H21	1.098
C7-H22	1.093
C7-H23	1.090
C8-H24	1.088
C8-H25	1.087
C10-H26	1.092
N11-H27	1.015
C12-H28	1.092
C13-H29	1.093
C13-H30	1.090

angle	value (degrees)
C2-C1-C13	111.7
C1-C2-S3	111.9
C2-S3-C4	99.8
S3-C4-C5	113.5
S3-C4-C12	112.1
C5-C4-C12	112.9
C4-C5-C6	108.1
C5-C6-C7	119.1
C5-C6-C10	108.5
C7-C6-C10	105.0
C6-C7-C8	105.4
C7-C8-S9	107.1
C8-S9-C10	92.8
S9-C10-N11	112.9

**C1CS[C@@H]2C[C@@H]3CCS[C@H]3N[C@H]2C1**

bond	length (Å)
C1-C2	1.521
C2-S3	1.806
S3-C4	1.809
C4-C5	1.530
C5-C6	1.519
C6-C7	1.516
C7-C8	1.533
C8-S9	1.834
S9-C10	1.819
C10-N11	1.446
N11-C12	1.467
C12-C13	1.521
C13-C1	1.525
C12-C4	1.538
C10-C6	1.522
C1-H14	1.092
C1-H15	1.092
C2-H16	1.089
C2-H17	1.092
C4-H18	1.096
C5-H19	1.095
C5-H20	1.091
C6-H21	1.097
C7-H22	1.092
C7-H23	1.090
C8-H24	1.088
C8-H25	1.086
C10-H26	1.094
N11-H27	1.016
C12-H28	1.096
C13-H29	1.096
C13-H30	1.090

angle	value (degrees)
C2-C1-C13	112.4
C1-C2-S3	112.2
C2-S3-C4	98.0
S3-C4-C5	108.5
S3-C4-C12	111.3
C5-C4-C12	112.3
C4-C5-C6	108.6
C5-C6-C7	118.9
C5-C6-C10	108.5
C7-C6-C10	105.0
C6-C7-C8	105.2
C7-C8-S9	107.0
C8-S9-C10	92.9
S9-C10-N11	113.4